**Geometry of C#C[C@]12[C@H](CC[C@H]1/C=N\c1nnc[nH]1)C[C@@H]2NC(=O)c1nnc[nH]1, C15H16N8O (calculated, isolated molecules, Å, at the energy minimum)**

Rotational constants (GHz): 0.325, 0.244, 0.171

40
C#C[C@]12[C@H](CC[C@H]1/C=N\c1nnc[nH]1)C[C@@H]2NC(=O)c1nnc[nH]1
H 2.875 -0.200 2.552
C 2.422 -0.900 1.850
C -3.507 2.416 -1.692
H -3.025 1.292 1.233
H -0.602 -1.418 -1.433
H 0.668 0.373 1.615
N -1.967 -1.480 2.341
H 0.433 1.540 -0.179
N -1.841 -0.826 0.013
N -3.062 2.679 -0.486
H -4.517 2.562 -2.028
C 0.605 -1.426 0.382
C 1.820 -1.123 -0.532
C 0.913 -0.691 1.692
C 3.003 0.691 -0.096
N 0.739 1.170 -1.066
C -0.685 -1.211 -0.365
N -1.726 2.342 -0.470
C 2.058 -2.162 -1.514
H 2.421 -3.778 -3.064
C -0.159 1.243 -2.069
C 2.993 -0.755 0.446
C 2.253 -3.021 -2.339
H 0.653 -2.501 0.591
O -0.028 0.787 -3.192
H 0.344 -1.089 2.525
H 3.939 1.028 -0.533
H 2.255 0.316 -2.153
H -3.472 0.971 3.764
N -2.516 -0.898 3.472
H -2.537 1.589 -3.415
C 1.912 0.342 -1.123
H 3.915 -1.306 0.283
C -2.991 0.264 3.112
H 2.603 -1.910 2.223
N -2.796 0.477 1.784
C -2.133 -0.631 1.356
C -1.427 1.890 -1.660
N -2.511 1.926 -2.468
H 2.678 1.427 0.641